Distorted molecules: computed positions (Å) and forces (eV/Å, ±0.009); atoms in the order of the SMILES, hydrogens last

C/C=N/Cc1cccs1:

Energy above the relaxed shape: 0.294 eV

C1: at (1.568, 2.478, 1.916); force (-1.679, 0.696, -0.128)
C2: at (0.759, 1.255, 1.732); force (-1.920, -0.675, -1.249)
N3: at (-0.157, 1.149, 0.822); force (1.032, 0.491, 0.899)
C4: at (-0.911, -0.100, 0.747); force (0.388, 0.549, -0.058)
C5: at (-0.766, -0.700, -0.608); force (0.439, -0.919, -0.656)
C6: at (-0.547, -2.029, -0.925); force (-0.845, 0.098, 0.625)
C7: at (-0.537, -2.258, -2.326); force (0.480, 0.846, 0.667)
C8: at (-0.604, -1.091, -3.047); force (-0.049, -2.106, -0.668)
S9: at (-0.809, 0.200, -2.070); force (-0.296, 2.483, 1.437)
H10: at (1.319, 3.205, 1.142); force (0.038, -0.118, 0.076)
H11: at (2.574, 2.232, 1.861); force (1.982, -0.345, -0.084)
H12: at (1.388, 2.936, 2.888); force (-0.046, -0.091, 0.061)
H13: at (0.897, 0.397, 2.382); force (0.361, -0.093, 0.402)
H14: at (-0.622, -0.823, 1.508); force (0.216, -0.234, 0.081)
H15: at (-1.944, 0.149, 0.936); force (-0.431, 0.150, 0.013)
H16: at (-0.550, -2.806, -0.144); force (0.193, 0.392, -0.602)
H17: at (-0.381, -3.204, -2.739); force (0.125, -1.224, -0.672)
H18: at (-0.575, -0.999, -4.115); force (0.009, 0.101, -0.143)

COC(CC1CCC1)OC:

Energy above the relaxed shape: 1.629 eV

C1: at (0.558, -1.427, -3.200); force (-2.090, -1.231, 0.832)
O2: at (-0.261, -0.572, -2.303); force (1.250, -1.064, -2.069)
C3: at (0.312, -0.533, -1.040); force (-3.536, 2.394, 0.699)
C4: at (-0.741, 0.302, -0.221); force (0.909, -1.424, 0.248)
C5: at (-0.320, 0.364, 1.287); force (1.437, 2.144, -5.196)
C6: at (-0.334, -0.881, 2.082); force (2.119, -2.688, 0.313)
C7: at (-0.871, 0.005, 3.178); force (0.197, -1.175, 4.509)
C8: at (-1.301, 1.004, 2.153); force (-4.691, 0.360, 1.528)
O9: at (1.541, 0.020, -0.984); force (1.977, -1.266, 0.242)
C10: at (1.670, 1.293, -1.476); force (2.420, 1.762, 1.044)
H11: at (0.020, -1.474, -4.214); force (0.811, 0.046, 1.677)
H12: at (1.552, -0.998, -3.304); force (0.015, -0.279, 0.021)
H13: at (0.554, -2.494, -2.665); force (0.381, 2.099, -1.486)
H14: at (0.331, -1.488, -0.608); force (0.617, -1.642, 0.501)
H15: at (-0.863, 1.257, -0.713); force (0.132, 0.480, 0.177)
H16: at (-1.716, -0.204, -0.354); force (0.456, 0.093, 0.386)
H17: at (0.684, 0.942, 1.352); force (-1.436, -1.150, 0.033)
H18: at (-1.100, -1.639, 1.774); force (0.694, 0.719, -0.023)
H19: at (0.720, -1.404, 2.183); force (-2.229, 0.854, 0.062)
H20: at (-0.080, 0.362, 3.880); force (-0.171, 0.030, -0.835)
H21: at (-1.573, -0.476, 3.912); force (0.105, 0.543, -0.906)
H22: at (-2.464, 0.756, 1.941); force (2.597, 0.384, -0.236)
H23: at (-1.326, 2.049, 2.419); force (0.482, 0.335, -0.132)
H24: at (2.788, 1.526, -1.609); force (-1.610, -0.474, 0.358)
H25: at (1.224, 1.433, -2.407); force (-0.936, 0.092, -1.654)
H26: at (1.256, 2.027, -0.776); force (0.099, 0.061, -0.096)

COCC1=CCC[C@H]1C(C)(C)C:

Energy above the relaxed shape: 0.247 eV

C1: at (2.257, -2.453, -0.899); force (-0.369, 0.020, -0.007)
O2: at (1.589, -2.316, 0.334); force (-0.374, 0.029, 0.758)
C3: at (0.150, -2.255, 0.257); force (2.004, 0.106, -5.741)
C4: at (-0.265, -1.011, -0.541); force (-0.153, -0.344, 0.863)
C5: at (-1.138, -1.005, -1.555); force (0.073, -0.091, 0.061)
C6: at (-1.334, 0.367, -2.134); force (0.085, -0.037, -0.071)
C7: at (-0.135, 1.136, -1.552); force (0.030, 0.031, -0.001)
C8: at (0.280, 0.381, -0.265); force (-0.001, -0.019, -0.032)
C9: at (-0.210, 1.056, 1.043); force (-0.030, 0.023, -0.002)
C10: at (-1.708, 1.351, 1.001); force (-0.005, -0.014, -0.018)
C11: at (0.081, 0.173, 2.258); force (0.030, 0.009, -0.005)
C12: at (0.560, 2.366, 1.225); force (0.033, -0.038, -0.004)
H13: at (2.100, -1.585, -1.546); force (0.002, -0.013, -0.009)
H14: at (1.918, -3.347, -1.433); force (-0.005, -0.004, -0.015)
H15: at (3.317, -2.549, -0.678); force (-0.047, 0.006, 0.038)
H16: at (-0.219, -2.304, 1.186); force (-1.143, -0.172, 3.315)
H17: at (-0.174, -3.128, -0.376); force (-0.025, 0.493, 0.798)
H18: at (-1.643, -1.887, -1.924); force (-0.047, -0.004, 0.019)
H19: at (-2.290, 0.796, -1.822); force (-0.003, -0.024, 0.014)
H20: at (-1.329, 0.360, -3.224); force (-0.002, 0.019, 0.002)
H21: at (0.689, 1.092, -2.266); force (-0.014, 0.002, 0.010)
H22: at (-0.354, 2.187, -1.377); force (0.004, -0.016, -0.008)
H23: at (1.370, 0.331, -0.184); force (-0.004, 0.002, -0.004)
H24: at (-2.034, 1.757, 1.959); force (-0.002, 0.007, 0.013)
H25: at (-1.957, 2.082, 0.231); force (0.007, -0.006, 0.008)
H26: at (-2.280, 0.442, 0.809); force (0.002, 0.007, -0.003)
H27: at (-0.621, -0.656, 2.325); force (-0.013, 0.001, 0.009)
H28: at (1.092, -0.236, 2.220); force (-0.007, 0.004, 0.005)
H29: at (-0.020, 0.757, 3.174); force (-0.003, -0.005, -0.004)
H30: at (0.413, 3.047, 0.388); force (-0.001, 0.008, -0.009)
H31: at (0.229, 2.874, 2.131); force (-0.007, 0.014, 0.020)
H32: at (1.630, 2.171, 1.319); force (-0.012, 0.007, 0.002)

COc1ccc(/C=C/C(=O)O)cc1:

Energy above the relaxed shape: 0.345 eV

C1: at (0.245, -4.202, -1.533); force (-0.168, 1.059, 0.467)
O2: at (-0.510, -3.399, -0.563); force (-0.741, -6.829, -1.489)
C3: at (-0.265, -2.187, -0.409); force (1.155, 4.572, 0.376)
C4: at (0.723, -1.488, -1.095); force (0.162, 0.468, -0.003)
C5: at (0.899, -0.131, -0.835); force (0.000, -0.048, -0.024)
C6: at (0.112, 0.549, 0.092); force (0.033, 0.133, 0.010)
C7: at (0.342, 1.972, 0.307); force (-0.001, -0.126, -0.044)
C8: at (-0.332, 2.778, 1.139); force (0.007, 0.110, 0.031)
C9: at (0.036, 4.200, 1.229); force (-0.022, -0.095, -0.020)
O10: at (0.910, 4.755, 0.610); force (0.013, 0.027, 0.006)
O11: at (-0.746, 4.853, 2.119); force (0.010, 0.047, 0.019)
C12: at (-0.876, -0.180, 0.774); force (-0.018, -0.076, -0.008)
C13: at (-1.063, -1.523, 0.531); force (-0.066, 0.566, 0.232)
H14: at (-0.129, -5.220, -1.536); force (-0.277, 0.193, 0.334)
H15: at (1.301, -4.201, -1.259); force (-0.063, 0.014, 0.014)
H16: at (0.127, -3.767, -2.528); force (-0.009, -0.017, 0.083)
H17: at (1.353, -1.976, -1.822); force (-0.007, 0.002, 0.010)
H18: at (1.667, 0.411, -1.371); force (0.015, 0.027, -0.003)
H19: at (1.141, 2.425, -0.270); force (0.003, 0.005, 0.003)
H20: at (-1.147, 2.444, 1.761); force (-0.016, -0.008, 0.014)
H21: at (-0.437, 5.768, 2.119); force (-0.010, -0.020, -0.007)
H22: at (-1.505, 0.312, 1.503); force (-0.003, 0.010, 0.007)
H23: at (-1.822, -2.088, 1.051); force (0.003, -0.015, -0.006)